Conformers (calculated, isolated molecules, atoms numbered as in the SMILES, hydrogens last, machine-learned potential, ±0.1 kcal/mol)

CN[C@@]12CC[C@@H]([Si](C)(C)C)[C@H]1[C@H](Br)COC2:

conformer: shape, relative energy (kcal/mol)
1: C1-N2-C3-C4 55°; C5-C6-Si7-C8 -106°; N2 on C3 axial; C4 on C3 equatorial; C6 on C11 equatorial; Br13 on C12 equatorial, 0.00
2: C1-N2-C3-C4 54°; C5-C6-Si7-C8 -57°; N2 on C3 axial; C4 on C3 equatorial; C6 on C11 equatorial; Br13 on C12 equatorial, 0.80
3: C1-N2-C3-C4 78°; C5-C6-Si7-C8 57°; N2 on C3 axial; C4 on C3 equatorial; C6 on C11 equatorial; Br13 on C12 equatorial, 2.58
4: C1-N2-C3-C4 176°; C5-C6-Si7-C8 -62°; N2 on C3 axial; C4 on C3 equatorial; C6 on C11 equatorial; Br13 on C12 equatorial, 5.14
5: C1-N2-C3-C4 55°; C5-C6-Si7-C8 63°, 5.59

CN[C@@]12CC[C@H]([Si](C)(C)C)[C@@H]1[C@@H](Br)COC2:

1: C1-N2-C3-C4 -157°; C5-C6-Si7-C8 58°; N2 on C3 equatorial; C4 on C3 axial; C6 on C11 equatorial; Br13 on C12 equatorial, 0.00
2: C1-N2-C3-C4 73°; C5-C6-Si7-C8 -59°; N2 on C3 equatorial; C4 on C3 axial; C6 on C11 equatorial; Br13 on C12 equatorial, 0.84
3: C1-N2-C3-C4 -58°; C5-C6-Si7-C8 -58°, 3.95
4: C1-N2-C3-C4 70°; C5-C6-Si7-C8 167°, 5.01
5: C1-N2-C3-C4 -61°; C5-C6-Si7-C8 51°, 5.13

CCC[C@@H](C)N=O:

1: C1-C2-C3-C4 -179°; C2-C3-C4-C5 176°; C3-C4-N6-O7 123°, 0.00
2: C1-C2-C3-C4 -62°; C2-C3-C4-C5 -179°; C3-C4-N6-O7 120°, 0.44
3: C1-C2-C3-C4 60°; C2-C3-C4-C5 60°; C3-C4-N6-O7 111°, 0.92
4: C1-C2-C3-C4 -179°; C2-C3-C4-C5 171°; C3-C4-N6-O7 -16°, 0.93
5: C1-C2-C3-C4 -176°; C2-C3-C4-C5 -53°; C3-C4-N6-O7 123°, 1.37